**Calculated conformers of CC(=O)NCNC(=O)c1cccc(OC(C)=O)c1 (isolated molecules, atoms numbered as in the SMILES, hydrogens last, machine-learned potential, ±0.1 kcal/mol)**

| conformer | shape | energy above the lowest (kcal/mol) |
| --- | --- | --- |
| 1 | C1-C2-N4-C5 174°; C2-N4-C5-N6 -66°; N4-C5-N6-C7 -72°; C5-N6-C7-O8 -12°; N6-C7-C9-C10 -22° | 0.00 |
| 2 | C1-C2-N4-C5 170°; C2-N4-C5-N6 -68°; N4-C5-N6-C7 -67°; C5-N6-C7-O8 -9°; N6-C7-C9-C10 154° | 0.01 |
| 3 | C1-C2-N4-C5 -174°; C2-N4-C5-N6 67°; N4-C5-N6-C7 71°; C5-N6-C7-O8 10°; N6-C7-C9-C10 22° | 0.02 |
| 4 | C1-C2-N4-C5 -172°; C2-N4-C5-N6 65°; N4-C5-N6-C7 72°; C5-N6-C7-O8 12°; N6-C7-C9-C10 -155° | 0.15 |
| 5 | C1-C2-N4-C5 180°; C2-N4-C5-N6 71°; N4-C5-N6-C7 104°; C5-N6-C7-O8 163°; N6-C7-C9-C10 128°; hydrogen bond N4-H···O17 2.03 Å | 1.15 |